## Calculated geometry (isolated molecules, Å, at the energy minimum)

21
C8H12O
H -3.231 -0.086 -0.841
H -2.730 -2.307 0.283
H 2.847 2.254 0.094
H 2.726 -0.214 -0.303
C -2.719 -0.195 0.133
H -1.172 -2.416 -1.519
C 0.606 0.089 0.111
H -0.019 0.113 1.005
C -0.961 -1.686 -0.749
H 2.399 -0.331 1.439
C 1.998 1.693 0.479
H 1.721 2.091 1.453
O -2.736 0.706 0.936
C 2.101 0.154 0.512
H -0.081 2.212 -0.290
C 0.760 1.537 -0.429
H 1.044 1.522 -1.482
C 0.167 -0.971 -0.832
H 0.832 -1.164 -1.668
H -1.557 -1.499 1.332
C -1.995 -1.502 0.336
SMILES: O=CC/C=C\C1CCC1

20
C9H9NO
N 1.944 -2.801 -1.694
C 0.422 -0.947 -1.484
C 2.179 -2.693 -0.386
C -2.647 2.588 0.892
H 1.814 -1.714 1.488
H 0.153 0.018 1.809
C 1.070 -1.931 -2.215
H -0.695 1.460 -0.752
H -0.288 -0.298 -1.977
H -0.675 3.228 1.181
H -3.148 3.277 1.594
O -3.236 2.154 -0.067
H -1.162 1.950 2.267
C 1.580 -1.744 0.432
C -1.210 2.272 1.224
H 2.882 -3.403 0.031
C 0.681 -0.831 -0.117
C -0.593 1.268 0.309
C 0.054 0.182 0.740
H 0.875 -2.035 -3.274
SMILES: O=CC/C=C/c1ccncc1